## Conformers (computed, gas phase, atoms numbered as in the SMILES, hydrogens last, ±0.1 kcal/mol)

### CS(=O)(=O)c1nc(F)c(C(=O)N(C(F)F)[C@H]2COSC2)nc1NO

| conformer | shape | ΔE (kcal/mol) |
| --- | --- | --- |
| 1 | C1-S2-C5-N6 -37°; C7-C9-C10-O11 -78°; C9-C10-N12-C13 176°; C10-N12-C13-F14 -123°; C10-N12-C16-C17 -52°; hydrogen bond O24-H···O3 1.96 Å | 0.00 |
| 2 | C1-S2-C5-N6 31°; C7-C9-C10-O11 -73°; C9-C10-N12-C13 175°; C10-N12-C13-F14 -125°; C10-N12-C16-C17 -50°; hydrogen bond O24-H···O4 1.99 Å | 0.54 |
| 3 | C1-S2-C5-N6 -98°; C7-C9-C10-O11 -79°; C9-C10-N12-C13 176°; C10-N12-C13-F14 121°; C10-N12-C16-C17 -52°; hydrogen bond N23-H···O3 2.05 Å; hydrogen bond O24-H···N21 1.98 Å | 1.23 |
| 4 | C1-S2-C5-N6 -28°; C7-C9-C10-O11 -47°; C9-C10-N12-C13 -13°; C10-N12-C13-F14 124°; C10-N12-C16-C17 -56°; hydrogen bond O24-H···O4 2.02 Å | 2.40 |
| 5 | C1-S2-C5-N6 -65°; C7-C9-C10-O11 57°; C9-C10-N12-C13 16°; C10-N12-C13-F14 -88°; C10-N12-C16-C17 152°; hydrogen bond N23-H···O3 2.00 Å; hydrogen bond O24-H···N21 1.97 Å | 3.76 |

### CC(=O)Nc1cccnc1ON=O

| conformer | shape | ΔE (kcal/mol) |
| --- | --- | --- |
| 1 | C1-C2-N4-C5 178°; C2-N4-C5-C6 1°; N9-C10-O11-N12 -47°; C10-O11-N12-O13 171° | 0.00 |
| 2 | C1-C2-N4-C5 4°; C2-N4-C5-C6 -41°; N9-C10-O11-N12 48°; C10-O11-N12-O13 -170° | 4.66 |
| 3 | C1-C2-N4-C5 -4°; C2-N4-C5-C6 39°; N9-C10-O11-N12 44°; C10-O11-N12-O13 -169° | 4.80 |
| 4 | C1-C2-N4-C5 -1°; C2-N4-C5-C6 7°; N9-C10-O11-N12 47°; C10-O11-N12-O13 -169° | 5.18 |